Calculated bond strengths (isolated molecules, 298.15 K, ±2 kJ/mol):

NC(=O)C1CN(C(N)=O)CCO1:

bond: radicals formed, bond dissociation enthalpy (kJ/mol)
C-C: N[C]=O + NC(=O)N1C[CH]OCC1, 371
C-H: NC(=O)[C]1CN(C(N)=O)CCO1 + [H], 381
C-N: NC(=O)C1C[N]CCO1 + N[C]=O, 381
C-H: NC(=O)C1[CH]N(C(N)=O)CCO1 + [H], 394
C-H: NC(=O)C1CN(C(N)=O)[CH]CO1 + [H], 399
C-H: NC(=O)C1CN(C(N)=O)C[CH]O1 + [H], 406
C-N: NC(=O)C1CN([C]=O)CCO1 + [NH2], 407
C-N: [NH2] + NC(=O)N1CCOC([C]=O)C1, 434
N-H: [NH]C(=O)N1CCOC(C(N)=O)C1 + [H], 456
N-H: [NH]C(=O)C1CN(C(N)=O)CCO1 + [H], 491

CC(=O)C1CC1N(C)C:

C-N: C[N]C1CC1C(C)=O + [CH3], 319
C-C: [CH3] + CN(C)C1CC1[C]=O, 356
C-N: CC(=O)C1[CH]C1 + C[N]C, 380
C-H: [CH2]N(C)C1CC1C(C)=O + [H], 391
C-C: C[C]=O + CN(C)C1[CH]C1, 402
C-H: [CH2]C(=O)C1CC1N(C)C + [H], 403
C-H: CC(=O)C1C[C]1N(C)C + [H], 419
C-H: CC(=O)[C]1CC1N(C)C + [H], 444
C-H: CC(=O)C1[CH]C1N(C)C + [H], 467

Cc1ccccc1CNc1ncnc2nsnc12:

C-N: [CH2]c1ccccc1C + [NH]c1ncnc2nsnc12, 320
C-H: Cc1ccccc1[CH]Nc1ncnc2nsnc12 + [H], 349
C-H: [CH2]c1ccccc1CNc1ncnc2nsnc12 + [H], 375
C-C: Cc1[c]cccc1 + [CH2]Nc1ncnc2nsnc12, 396
N-H: Cc1ccccc1C[N]c1ncnc2nsnc12 + [H], 429
C-C: [CH3] + [c]1ccccc1CNc1ncnc2nsnc12, 433
C-H: Cc1ccccc1CNc1n[c]nc2nsnc12 + [H], 452
C-N: Cc1ccccc1C[NH] + [c]1ncnc2nsnc12, 464
C-H: Cc1ccc[c]c1CNc1ncnc2nsnc12 + [H], 471
C-H: Cc1[c]cccc1CNc1ncnc2nsnc12 + [H], 471
C-H: Cc1c[c]ccc1CNc1ncnc2nsnc12 + [H], 472
C-H: Cc1cc[c]cc1CNc1ncnc2nsnc12 + [H], 474

O=C(O)C=COCc1ccc(C(F)(F)F)cc1:

C-O: [O]C=CC(=O)O + [CH2]c1ccc(C(F)(F)F)cc1, 231
C-H: O=C(O)C=CO[CH]c1ccc(C(F)(F)F)cc1 + [H], 360
C-C: [CH2]OC=CC(=O)O + FC(F)(F)c1cc[c]cc1, 425
C-O: [CH]=CC(=O)O + [O]Cc1ccc(C(F)(F)F)cc1, 435
C-C: O=[C]O + [CH]=COCc1ccc(C(F)(F)F)cc1, 452
C-O: O=[C]C=COCc1ccc(C(F)(F)F)cc1 + [OH], 453
O-H: [O]C(=O)C=COCc1ccc(C(F)(F)F)cc1 + [H], 459
C-C: O=C(O)C=COCc1cc[c]cc1 + F[C](F)F, 462
C-H: O=C(O)C=[C]OCc1ccc(C(F)(F)F)cc1 + [H], 463
C-H: O=C(O)C=COCc1[c]cc(C(F)(F)F)cc1 + [H], 474
C-H: O=C(O)[C]=COCc1ccc(C(F)(F)F)cc1 + [H], 475
C-H: O=C(O)C=COCc1c[c]c(C(F)(F)F)cc1 + [H], 478
C-F: O=C(O)C=COCc1ccc([C](F)F)cc1 + [F], 497

CN(C)CC(=O)C=CCC(F)(F)F:

C-N: C[N]C + [CH2]C(=O)C=CCC(F)(F)F, 306
C-C: [CH2]N(C)C + O=[C]C=CCC(F)(F)F, 315
C-H: CN(C)[CH]C(=O)C=CCC(F)(F)F + [H], 316
C-N: [CH3] + C[N]CC(=O)C=CCC(F)(F)F, 332
C-C: [CH2]C=CC(=O)CN(C)C + F[C](F)F, 344
C-H: CN(C)CC(=O)C=C[CH]C(F)(F)F + [H], 361
C-H: [CH2]N(C)CC(=O)C=CCC(F)(F)F + [H], 391
C-C: CN(C)C[C]=O + [CH]=CCC(F)(F)F, 397
C-C: [CH]=CC(=O)CN(C)C + [CH2]C(F)(F)F, 434
C-H: CN(C)CC(=O)C=[C]CC(F)(F)F + [H], 455
C-H: CN(C)CC(=O)[C]=CCC(F)(F)F + [H], 459
C-F: CN(C)CC(=O)C=CC[C](F)F + [F], 534

C=CCNC=CSC:

C-N: [CH2]C=C + CSC=C[NH], 220
C-S: C=CCNC=C[S] + [CH3], 235
C-H: C=C[CH]NC=CSC + [H], 332
N-H: C=CC[N]C=CSC + [H], 346
C-S: [CH]=CNCC=C + C[S], 367
C-C: [CH]=C + [CH2]NC=CSC, 383
C-H: [CH2]SC=CNCC=C + [H], 394
C-N: C=CC[NH] + [CH]=CSC, 427
C-H: C=CCNC=[C]SC + [H], 436
C-H: C=CCN[C]=CSC + [H], 450
C-H: C=[C]CNC=CSC + [H], 452
C-H: [CH]=CCNC=CSC + [H], 469

CC(=O)Nc1nc(CO)co1:

C-N: C[C]=O + [NH]c1nc(CO)co1, 326
C-O: [CH2]c1coc(NC(C)=O)n1 + [OH], 341
C-H: CC(=O)Nc1nc([CH]O)co1 + [H], 345
C-C: [CH3] + O=[C]Nc1nc(CO)co1, 378
N-H: CC(=O)[N]c1nc(CO)co1 + [H], 397
C-H: [CH2]C(=O)Nc1nc(CO)co1 + [H], 410
O-H: CC(=O)Nc1nc(C[O])co1 + [H], 443
C-C: CC(=O)Nc1n[c]co1 + [CH2]O, 450
C-N: CC([NH])=O + OCc1co[c]n1, 494
C-H: CC(=O)Nc1nc(CO)[c]o1 + [H], 513

O=[N+]([O-])c1ncno1:

C-N: O=[N+][O-] + [c]1ncno1, 270
C-H: O=[N+]([O-])c1n[c]no1 + [H], 503